Computed electron affinities of radicals (gas phase, 298.15 K, from a machine-learned potential, ±0.02 eV):

| radical | anion | electron affinity (eV) |
| --- | --- | --- |
| [CH2]C(=O)C=COC | [CH2-]C(=O)C=COC | 1.880 |
| O=COC[CH]C(=O)O | O=COC[CH-]C(=O)O | 2.495 |
| [CH2]C(=O)c1nnnn1C | [CH2-]C(=O)c1nnnn1C | 2.672 |
| CSc1cc([O])ccn1 | CSc1cc([O-])ccn1 | 3.118 |
| [O]C(=O)CCOC=O | O=COCCC(=O)[O-] | 3.770 |